## Conformers, computed (gas phase, atoms numbered as in the SMILES, hydrogens last, ±0.1 kcal/mol)

### CN(C)c1cccc(C(=O)OC(F)F)c1

conformer: shape | relative energy (kcal/mol)
1: C1-N2-C4-C5 -165°; C7-C8-C9-O10 180°; C8-C9-O11-C12 -180°; C9-O11-C12-F13 -88° | 0.00
2: C1-N2-C4-C5 18°; C7-C8-C9-O10 1°; C8-C9-O11-C12 179°; C9-O11-C12-F13 -88° | 0.15
3: C1-N2-C4-C5 -17°; C7-C8-C9-O10 -1°; C8-C9-O11-C12 -180°; C9-O11-C12-F13 -90° | 0.17

### CN(C)c1cccc([C@@H](O)C[C@@](C)(Cl)c2nnsn2)c1

1: C1-N2-C4-C5 -170°; C7-C8-C9-O10 -42°; C8-C9-O10-H31 -45°; C8-C9-C11-C12 70°; C9-C11-C12-C13 58° | 0.00
2: C1-N2-C4-C5 163°; C7-C8-C9-O10 149°; C8-C9-O10-H31 -51°; C8-C9-C11-C12 165°; C9-C11-C12-C13 68° | 2.03
3: C1-N2-C4-C5 -163°; C7-C8-C9-O10 -67°; C8-C9-O10-H31 28°; C8-C9-C11-C12 59°; C9-C11-C12-C13 49° | 2.17
4: C1-N2-C4-C5 19°; C7-C8-C9-O10 -33°; C8-C9-O10-H31 -65°; C8-C9-C11-C12 158°; C9-C11-C12-C13 171° | 2.51
5: C1-N2-C4-C5 -164°; C7-C8-C9-O10 -31°; C8-C9-O10-H31 -51°; C8-C9-C11-C12 160°; C9-C11-C12-C13 62° | 2.52

### CN(C)c1cccc(CCO)c1B(O)O

1: C1-N2-C4-C5 114°; C7-C8-C9-C10 -83°; C8-C9-C10-O11 -58°; C9-C10-O11-H29 73°; C8-C12-B13-O14 134°; hydrogen bond O15-H···O11 1.85 Å | 0.00
2: C1-N2-C4-C5 -92°; C7-C8-C9-C10 -5°; C8-C9-C10-O11 180°; C9-C10-O11-H29 54°; C8-C12-B13-O14 15° | 3.88
3: C1-N2-C4-C5 90°; C7-C8-C9-C10 83°; C8-C9-C10-O11 77°; C9-C10-O11-H29 -53°; C8-C12-B13-O14 -89°; hydrogen bond O11-H···O15 2.16 Å | 8.49
4: C1-N2-C4-C5 61°; C7-C8-C9-C10 -92°; C8-C9-C10-O11 63°; C9-C10-O11-H29 -60°; C8-C12-B13-O14 -90° | 8.88
5: C1-N2-C4-C5 38°; C7-C8-C9-C10 94°; C8-C9-C10-O11 179°; C9-C10-O11-H29 -179°; C8-C12-B13-O14 95° | 9.86